Conformers (calculated, isolated molecules, atoms numbered as in the SMILES, hydrogens last, ±0.004 eV)

C=CCCN(C=O)CCC=C

conformer: shape, relative energy (eV)
1: C1-C2-C3-C4 116°; C2-C3-C4-N5 176°; C3-C4-N5-C6 -79°; C4-N5-C6-O7 1°; C4-N5-C8-C9 -69°, 0.000
2: C1-C2-C3-C4 112°; C2-C3-C4-N5 -63°; C3-C4-N5-C6 -77°; C4-N5-C6-O7 -1°; C4-N5-C8-C9 76°, 0.002
3: C1-C2-C3-C4 122°; C2-C3-C4-N5 -57°; C3-C4-N5-C6 99°; C4-N5-C6-O7 3°; C4-N5-C8-C9 -77°, 0.002
4: C1-C2-C3-C4 125°; C2-C3-C4-N5 -53°; C3-C4-N5-C6 108°; C4-N5-C6-O7 4°; C4-N5-C8-C9 -66°, 0.006
5: C1-C2-C3-C4 -115°; C2-C3-C4-N5 -178°; C3-C4-N5-C6 85°; C4-N5-C6-O7 2°; C4-N5-C8-C9 -76°, 0.007

C(=N/[C@H]1C[C@H]2CCCC[C@H]2CO1)/[C@@]12NCC[C@H]1CCO2

1: C1-N2-C3-C4 -169°; N2-C1-C13-N14 89°; hydrogen bond N14-H···O12 2.22 Å, 0.000
2: C1-N2-C3-C4 -173°; N2-C1-C13-N14 89°; hydrogen bond N14-H···O12 2.22 Å, 0.013

C(=N/[C@H]1C[C@H]2CCCC[C@H]2CO1)/[C@@]12NCC[C@@H]1CCO2

1: C1-N2-C3-C4 87°; N2-C1-C13-N14 116°; N2 on C3 equatorial; C6 on C5 equatorial; C9 on C10 axial; C4 on C5 axial; C11 on C10 equatorial, 0.000
2: C1-N2-C3-C4 -95°; N2-C1-C13-N14 170°; N2 on C3 equatorial; C6 on C5 equatorial; C9 on C10 axial; C4 on C5 axial; C11 on C10 equatorial, 0.023
3: C1-N2-C3-C4 -108°; N2-C1-C13-N14 -80°; N2 on C3 equatorial; C6 on C5 equatorial; C9 on C10 axial; C4 on C5 axial; C11 on C10 equatorial, 0.077
4: C1-N2-C3-C4 -168°; N2-C1-C13-N14 -136°; N2 on C3 equatorial; C6 on C5 equatorial; C9 on C10 axial; C4 on C5 axial; C11 on C10 equatorial, 0.166

C(=N/[C@H]1C[C@@H]2CCCC[C@H]2CO1)/[C@]12NCC[C@H]1CCO2

1: C1-N2-C3-C4 101°; N2-C1-C13-N14 -172°, 0.000
2: C1-N2-C3-C4 84°; N2-C1-C13-N14 -123°, 0.030
3: C1-N2-C3-C4 168°; N2-C1-C13-N14 -137°, 0.040
4: C1-N2-C3-C4 169°; N2-C1-C13-N14 8°; hydrogen bond N14-H···O12 2.28 Å, 0.053

CNc1n[nH]c([C@H](O)[C@H](Cl)[C@H](C)c2nnn[nH]2)n1

1: C1-N2-C3-N4 -18°; N5-C6-C7-O8 30°; C6-C7-O8-H25 176°; C6-C7-C9-Cl10 -180°; C7-C9-C11-C12 -176°; hydrogen bond N5-H···N14 2.24 Å, 0.000
2: C1-N2-C3-N4 -155°; N5-C6-C7-O8 -179°; C6-C7-O8-H25 0°; C6-C7-C9-Cl10 -75°; C7-C9-C11-C12 178°; hydrogen bond O8-H···N18 1.98 Å; hydrogen bond N17-H···O8 2.14 Å, 0.001
3: C1-N2-C3-N4 18°; N5-C6-C7-O8 -28°; C6-C7-O8-H25 157°; C6-C7-C9-Cl10 -85°; C7-C9-C11-C12 -176°; hydrogen bond O8-H···N14 1.96 Å, 0.018
4: C1-N2-C3-N4 16°; N5-C6-C7-O8 178°; C6-C7-O8-H25 5°; C6-C7-C9-Cl10 -69°; C7-C9-C11-C12 39°; hydrogen bond O8-H···N18 1.92 Å; hydrogen bond N17-H···O8 1.99 Å, 0.027
5: C1-N2-C3-N4 -155°; N5-C6-C7-O8 -18°; C6-C7-O8-H25 156°; C6-C7-C9-Cl10 -83°; C7-C9-C11-C12 -177°; hydrogen bond O8-H···N14 1.97 Å, 0.040

NC(=O)[C@H](C=O)/C=C/[C@@H]1CO1

1: H12-N1-C2-O3 164°; N1-C2-C4-C5 38°; C2-C4-C5-O6 -31°; C2-C4-C7-C8 -115°; C7-C8-C9-C10 -151°; hydrogen bond N1-H···O6 2.00 Å, 0.000
2: H12-N1-C2-O3 -163°; N1-C2-C4-C5 -59°; C2-C4-C5-O6 62°; C2-C4-C7-C8 -134°; C7-C8-C9-C10 -152°; hydrogen bond N1-H···O6 2.17 Å, 0.006
3: H12-N1-C2-O3 -4°; N1-C2-C4-C5 129°; C2-C4-C5-O6 -138°; C2-C4-C7-C8 -110°; C7-C8-C9-C10 60°, 0.019
4: H12-N1-C2-O3 2°; N1-C2-C4-C5 161°; C2-C4-C5-O6 134°; C2-C4-C7-C8 -123°; C7-C8-C9-C10 67°, 0.068